# Computed bond dissociation enthalpy by substituent (isolated molecules, 298.15 K, ±0.02 eV)

substituent: molecule, product, bond dissociation enthalpy (eV)
- dimethylamino: CN(C)CNS(=O)(=O)c1cccc(N(C)C)c1, CN(C)CNS(=O)(=O)c1cc[c]c(N(C)C)c1 + [H], 4.841
- cyclopropyl: CN(C)CNS(=O)(=O)c1cccc(C2CC2)c1, CN(C)CNS(=O)(=O)c1cc[c]c(C2CC2)c1 + [H], 4.875
- H: CN(C)CNS(=O)(=O)c1ccccc1, CN(C)CNS(=O)(=O)c1cc[c]cc1 + [H], 4.903
- amino: CN(C)CNS(=O)(=O)c1cccc(N)c1, CN(C)CNS(=O)(=O)c1cc[c]c(N)c1 + [H], 4.925
- fluoro: CN(C)CNS(=O)(=O)c1cccc(F)c1, CN(C)CNS(=O)(=O)c1cc[c]c(F)c1 + [H], 5.013

- amino: NCOC(=O)CC(=O)O, NCO[C]=O + [CH2]C(=O)O, 3.749
- fluoro: O=C(O)CC(=O)OCF, [CH2]C(=O)O + O=[C]OCF, 3.769
- chloro: O=C(O)CC(=O)OCCl, [CH2]C(=O)O + O=[C]OCCl, 3.800
- H: COC(=O)CC(=O)O, CO[C]=O + [CH2]C(=O)O, 3.801
- formyl: O=CCOC(=O)CC(=O)O, O=[C]OCC=O + [CH2]C(=O)O, 3.859

- phenyl: COc1ncccc1-c1ccccc1, COc1n[c]ccc1-c1ccccc1 + [H], 4.691
- ethynyl: C#Cc1cccnc1OC, C#Cc1cc[c]nc1OC + [H], 4.694
- dimethylamino: COc1ncccc1N(C)C, COc1n[c]ccc1N(C)C + [H], 4.725
- acetamido: COc1ncccc1NC(C)=O, COc1n[c]ccc1NC(C)=O + [H], 4.744
- amino: COc1ncccc1N, COc1n[c]ccc1N + [H], 4.745